Distorted molecules: calculated positions (Å) and forces (eV/Å, ±0.009); atoms in the order of the SMILES, hydrogens last

C#CC[C@H]1C[C@H]1B(O)O

Energy above the relaxed shape: 0.537 eV

18
positions, forces
C 0.584 2.125 2.250 0.054 -0.075 -0.041
C 0.928 1.144 1.637 0.027 0.080 0.046
C 1.284 -0.033 0.841 -0.047 0.012 0.030
C 0.958 0.161 -0.623 -0.007 0.019 0.019
C 0.643 -1.037 -1.464 0.013 -0.030 -0.064
C -0.449 -0.037 -1.121 -0.024 -0.087 -0.074
B -1.672 -0.435 -0.210 0.306 1.070 1.253
O -1.875 0.225 1.015 -6.433 -7.402 -3.844
O -2.553 -1.399 -0.609 -0.004 0.353 0.515
H 0.299 2.984 2.804 -0.001 0.010 0.007
H 2.346 -0.245 0.966 0.026 -0.005 -0.007
H 0.740 -0.896 1.231 0.009 0.008 -0.006
H 1.527 0.949 -1.099 -0.015 -0.010 0.002
H 1.018 -1.066 -2.476 0.003 -0.003 0.013
H 0.617 -1.997 -0.965 0.002 0.007 0.005
H -0.716 0.614 -1.948 0.002 0.006 -0.011
H -1.307 0.807 1.246 6.041 6.009 2.143
H -2.296 -1.787 -1.445 0.045 0.038 0.013

Nc1ccc([C@H](Cl)CCC2CCC2)cc1

Energy above the relaxed shape: 5.365 eV

33
positions, forces
N -3.220 3.536 -0.163 -0.532 1.139 -5.943
C -2.838 2.222 -0.485 -1.171 -1.474 6.795
C -2.541 1.650 -1.608 2.818 0.287 -6.867
C -1.881 0.339 -1.798 -1.803 1.023 1.257
C -1.791 -0.465 -0.655 -0.665 2.659 -2.991
C -1.186 -1.755 -0.858 1.574 -3.182 2.724
Cl -2.338 -3.250 -0.311 0.771 1.435 -0.634
C 0.149 -2.013 -0.025 -3.600 8.027 2.096
C 1.146 -0.965 -0.444 0.886 -2.506 -5.891
C 2.404 -1.053 0.150 5.969 -2.041 7.230
C 3.614 0.003 0.074 -2.091 -0.692 1.530
C 3.807 -0.015 1.733 -2.413 -2.060 -5.442
C 2.422 -0.610 1.797 -2.362 0.804 -0.163
C -2.269 0.149 0.524 2.026 -7.426 2.425
C -2.796 1.282 0.753 -0.232 5.432 -6.466
H -3.963 3.540 0.464 -1.373 -0.108 1.538
H -3.716 3.917 -1.131 1.785 -0.716 3.161
H -2.490 2.383 -2.558 -0.368 -1.779 1.917
H -1.636 0.009 -2.821 -0.020 0.210 0.779
H -0.934 -1.937 -1.882 -0.343 -0.194 -0.576
H 0.533 -2.903 -0.014 1.812 -5.214 -0.305
H -0.002 -1.635 1.086 -0.340 -1.352 -1.785
H 1.518 -1.162 -1.589 -1.540 0.465 1.676
H 0.922 0.036 -0.424 -1.664 2.247 0.116
H 2.924 -2.160 0.233 -1.398 2.450 -0.716
H 3.216 0.949 -0.292 0.169 0.195 0.207
H 4.381 -0.341 -0.554 1.287 -0.202 -0.665
H 4.098 0.902 2.003 0.553 3.256 1.873
H 4.466 -0.752 1.946 2.477 -1.917 0.738
H 1.689 0.213 1.952 0.174 -0.185 -0.634
H 2.102 -1.262 2.637 0.779 -0.298 -0.659
H -2.218 -0.585 1.362 -0.038 0.658 -0.241
H -3.083 1.774 1.563 -1.131 1.060 3.914